## Enthalpies of homolysis (computed, isolated molecules, 298.15 K, from a machine-learned potential, ±0.5 kcal/mol)

### CSCCN=[N+]=[N-]

bond: radicals formed; enthalpy of homolysis (kcal/mol)
C-N: [CH2]CSC + [N]=[N+]=[N-]; 71.1
C-C: [CH2]SC + [CH2]N=[N+]=[N-]; 73.5
C-S: C[S] + [CH2]CN=[N+]=[N-]; 73.5
C-S: [CH3] + [N-]=[N+]=NCC[S]; 73.8
C-H: CSC[CH]N=[N+]=[N-] + [H]; 89.4
C-H: CS[CH]CN=[N+]=[N-] + [H]; 92.4
C-H: [CH2]SCCN=[N+]=[N-] + [H]; 93.6

### N#CCCCN=[N+]=[N-]

C-N: [CH2]CCC#N + [N]=[N+]=[N-]; 72.8
C-C: [CH2]CC#N + [CH2]N=[N+]=[N-]; 83.0
C-C: [CH2]C#N + [CH2]CN=[N+]=[N-]; 84.5
C-H: N#CCC[CH]N=[N+]=[N-] + [H]; 91.5
C-H: N#C[CH]CCN=[N+]=[N-] + [H]; 94.0
C-H: N#CC[CH]CN=[N+]=[N-] + [H]; 102.0
C-C: [C]#N + [CH2]CCN=[N+]=[N-]; 121.6

### [N-]=[N+]=NCCB(O)O

C-N: [N]=[N+]=[N-] + [CH2]CB(O)O; 70.7
C-C: [CH2]N=[N+]=[N-] + [CH2]B(O)O; 76.6
C-H: [N-]=[N+]=N[CH]CB(O)O + [H]; 89.6
C-H: [N-]=[N+]=NC[CH]B(O)O + [H]; 95.6
C-B: [CH2]CN=[N+]=[N-] + O[B]O; 103.9
O-H: [N-]=[N+]=NCCB([O])O + [H]; 114.4
B-O: [N-]=[N+]=NCC[B]O + [OH]; 148.5

### [N-]=[N+]=NCCC(F)F

C-N: [N]=[N+]=[N-] + [CH2]CC(F)F; 72.0
C-C: [CH2]N=[N+]=[N-] + [CH2]C(F)F; 83.6
C-H: [N-]=[N+]=N[CH]CC(F)F + [H]; 91.1
C-C: [CH2]CN=[N+]=[N-] + F[CH]F; 96.5
C-H: [N-]=[N+]=NCC[C](F)F + [H]; 102.3
C-H: [N-]=[N+]=NC[CH]C(F)F + [H]; 103.1
C-F: [N-]=[N+]=NCC[CH]F + [F]; 121.5

### [N-]=[N+]=NCCC(N)=O

C-N: [N]=[N+]=[N-] + [CH2]CC(N)=O; 72.8
C-C: [CH2]N=[N+]=[N-] + [CH2]C(N)=O; 78.7
C-C: [CH2]CN=[N+]=[N-] + N[C]=O; 88.6
C-H: [N-]=[N+]=N[CH]CC(N)=O + [H]; 91.3
C-H: [N-]=[N+]=NC[CH]C(N)=O + [H]; 96.0
C-N: [N-]=[N+]=NCC[C]=O + [NH2]; 99.9
N-H: [N-]=[N+]=NCCC([NH])=O + [H]; 112.6

### [N-]=[N+]=NCCC1CC1

C-N: [N]=[N+]=[N-] + [CH2]CC1CC1; 73.0
C-C: [CH2]N=[N+]=[N-] + [CH2]C1CC1; 79.3
C-H: [N-]=[N+]=N[CH]CC1CC1 + [H]; 91.7
C-H: [N-]=[N+]=NC[CH]C1CC1 + [H]; 96.9
C-C: [CH2]CN=[N+]=[N-] + [CH]1CC1; 100.0
C-H: [N-]=[N+]=NCC[C]1CC1 + [H]; 106.3
C-H: [N-]=[N+]=NCCC1[CH]C1 + [H]; 109.2